Isomers of C6H8O5, calculated (gas phase, 298.15 K, from a machine-learned potential, ±2 kJ/mol)

isomer: enthalpy above the lowest of these (kJ/mol)
O=C(O)C/C=C(\O)CC(=O)O: 0.0
O=C(O)[C@H]1CCO[C@@H]1C(=O)O: 2.6
O=C(O)C[C@H]1COC(=O)[C@H]1O: 3.2
CC(=O)OCC(=O)OC(C)=O: 8.7
COC(=O)CC(=O)CC(=O)O: 14.9
COC(=O)CC(=O)OC(C)=O: 15.2
CC(=O)O[C@H]1C[C@H](O)C(=O)O1: 19.2
COC(=O)CCC(=O)C(=O)O: 32.5
COC(=O)[C@H]1C[C@H](O)C(=O)O1: 58.8
C=C[C@H](O)C(=O)OCC(=O)O: 83.9
COC(=O)CC(=O)C(=O)OC: 86.0
CC(=O)OOC(=O)C[C@H]1CO1: 376.7